**Electron affinities of radicals (calculated, isolated molecules, 298.15 K, ±0.5 kcal/mol)**

radical	anion	electron affinity (kcal/mol)
Cc1cc2ccc(C[NH])cc2o1	Cc1cc2ccc(C[NH-])cc2o1	22.8
CSc1ccc2cc([S])oc2c1	CSc1ccc2cc([S-])oc2c1	60.1
[CH2]C(=O)Oc1cc2ccc(SC)cc2o1	[CH2-]C(=O)Oc1cc2ccc(SC)cc2o1	60.8